Conformers of O=C(O)CC(=O)CCC(=O)C1CCC1 (computed, gas phase, atoms numbered as in the SMILES, hydrogens last, ±0.4 kJ/mol):

conformer,shape,energy above the lowest (kJ/mol)
1,O1-C2-O3-H15 174°; O1-C2-C4-C5 -163°; C2-C4-C5-O6 -17°; C4-C5-C7-C8 146°; C5-C7-C8-C9 -60°; hydrogen bond O3-H···O6 1.74 Å,0.0
2,O1-C2-O3-H15 0°; O1-C2-C4-C5 2°; C2-C4-C5-O6 124°; C4-C5-C7-C8 -140°; C5-C7-C8-C9 61°,2.2
3,O1-C2-O3-H15 1°; O1-C2-C4-C5 2°; C2-C4-C5-O6 -124°; C4-C5-C7-C8 142°; C5-C7-C8-C9 -60°,2.2
4,O1-C2-O3-H15 6°; O1-C2-C4-C5 -86°; C2-C4-C5-O6 -118°; C4-C5-C7-C8 -148°; C5-C7-C8-C9 62°,3.7
5,O1-C2-O3-H15 -180°; O1-C2-C4-C5 179°; C2-C4-C5-O6 2°; C4-C5-C7-C8 180°; C5-C7-C8-C9 180°; hydrogen bond O3-H···O6 1.73 Å,12.3